Computed reaction enthalpies from bond strengths (isolated molecules, 298.15 K, bond dissociation enthalpies in kJ/mol, ±2 kJ/mol):

CC(=O)OCOC(=O)c1cccc(S(C)(=O)=O)c1 + hydrogen ([H][H]) → methyl acetate (COC(C)=O) + CS(=O)(=O)c1cccc(C(=O)O)c1: ΔH -62 kJ/mol
  broken: C-O in CC(=O)OCOC(=O)c1cccc(S(C)(=O)=O)c1 381, H-H in hydrogen ([H][H]) 435
  formed: C-H in methyl acetate (COC(C)=O) 416, O-H in CS(=O)(=O)c1cccc(C(=O)O)c1 462

COCn1cccc1 + hydrogen ([H][H]) → Cn1cccc1 + methanol (CO): ΔH -51 kJ/mol
  broken: C-O in COCn1cccc1 342, H-H in hydrogen ([H][H]) 435
  formed: C-H in Cn1cccc1 390, O-H in methanol (CO) 438

CC(=O)c1ccc(Br)cc1 + hydrogen bromide (Br) → Brc1ccc(Br)cc1 + acetaldehyde (CC=O): ΔH 60 kJ/mol
  broken: C-C in CC(=O)c1ccc(Br)cc1 411, Br-H in hydrogen bromide (Br) 365
  formed: C-Br in Brc1ccc(Br)cc1 343, C-H in acetaldehyde (CC=O) 373